A relaxed molecule: calculated positions (Å); atoms in the order of the SMILES, hydrogens last

atom x y z
C1 -0.303 -2.315 2.130
C2 -0.540 -1.260 1.601
C3 -0.850 0.008 0.942
N4 -1.851 -0.208 -0.106
C5 0.445 0.592 0.350
O6 1.201 1.264 1.013
N7 0.654 0.253 -0.953
C8 1.717 0.818 -1.683
Br9 1.207 2.508 -2.576
H10 -0.084 -3.240 2.602
H11 -1.159 0.726 1.705
H12 -2.538 -0.880 0.207
H13 -2.336 0.657 -0.306
H14 -0.127 -0.178 -1.424
H15 2.040 0.171 -2.487
H16 2.525 1.085 -1.015

Bonds of each atom but hydrogen, with their lengths:
C1: C2 1.204, H10 1.061
C2: C1 1.204, C3 1.462
C3: C2 1.462, N4 1.465, C5 1.539, H11 1.092
N4: C3 1.465, H12 1.011, H13 1.012
C5: C3 1.539, O6 1.209, N7 1.363
O6: C5 1.209
N7: C5 1.363, C8 1.408, H14 1.009
C8: N7 1.408, Br9 1.978, H15 1.081, H16 1.082
Br9: C8 1.978

Double bond: C5=O6
Triple bond: C1#C2

SMILES: C#C[C@H](N)C(=O)NCBr